Conformers, computed (isolated molecules, atoms numbered as in the SMILES, hydrogens last, machine-learned potential, ±0.004 eV)

C(=N/[C@H]1CCC[C@@H]2C[C@@H]2C1)/c1ccc2cnccc2c1

conformer	shape	energy above the lowest (eV)
1	C1-N2-C3-C4 115°; N2-C1-C11-C12 -51°	0.000
2	C1-N2-C3-C4 130°; N2-C1-C11-C12 43°	0.011
3	C1-N2-C3-C4 133°; N2-C1-C11-C12 -77°	0.023
4	C1-N2-C3-C4 114°; N2-C1-C11-C12 -51°	0.024
5	C1-N2-C3-C4 151°; N2-C1-C11-C12 117°	0.035

C(=N/[C@H]1CCC[C@H]2CCCC[C@H]21)/C1CCCCCC1

conformer	shape	energy above the lowest (eV)
1	C1-N2-C3-C4 145°; N2-C1-C13-C14 141°; N2 on C3 equatorial; C8 on C7 equatorial; C11 on C12 axial; C6 on C7 axial; C3 on C12 equatorial	0.000
2	C1-N2-C3-C4 85°; N2-C1-C13-C14 115°; N2 on C3 equatorial; C8 on C7 equatorial; C11 on C12 axial; C6 on C7 axial; C3 on C12 equatorial	0.053
3	C1-N2-C3-C4 141°; N2-C1-C13-C14 139°	0.165
4	C1-N2-C3-C4 122°; N2-C1-C13-C14 -89°; N2 on C3 axial; C8 on C7 axial; C11 on C12 equatorial; C6 on C7 equatorial; C3 on C12 axial	0.169
5	C1-N2-C3-C4 115°; N2-C1-C13-C14 -58°	0.268

C(=N/[C@H]1CCC[C@@H]2CCCC[C@H]21)/C1CCCCCC1

conformer	shape	energy above the lowest (eV)
1	C1-N2-C3-C4 131°; N2-C1-C13-C14 -100°; N2 on C3 axial; C8 on C7 equatorial; C11 on C12 equatorial; C6 on C7 equatorial; C3 on C12 equatorial	0.000
2	C1-N2-C3-C4 96°; N2-C1-C13-C14 -145°; N2 on C3 axial; C8 on C7 equatorial; C11 on C12 equatorial; C6 on C7 equatorial; C3 on C12 equatorial	0.005
3	C1-N2-C3-C4 91°; N2-C1-C13-C14 -128°	0.260
4	C1-N2-C3-C4 86°; N2-C1-C13-C14 111°	0.282
5	C1-N2-C3-C4 129°; N2-C1-C13-C14 -102°	0.291

C(=N/[C@H]1CCC[C@@H]2CCCC[C@@H]21)/C1CCCCCC1

conformer	shape	energy above the lowest (eV)
1	C1-N2-C3-C4 83°; N2-C1-C13-C14 118°; N2 on C3 axial; C8 on C7 equatorial; C11 on C12 axial; C6 on C7 axial; C3 on C12 equatorial	0.000
2	C1-N2-C3-C4 146°; N2-C1-C13-C14 147°; N2 on C3 axial; C8 on C7 equatorial; C11 on C12 axial; C6 on C7 axial; C3 on C12 equatorial	0.000
3	C1-N2-C3-C4 127°; N2-C1-C13-C14 -60°; N2 on C3 axial; C8 on C7 equatorial; C11 on C12 axial; C6 on C7 axial; C3 on C12 equatorial	0.110
4	C1-N2-C3-C4 150°; N2-C1-C13-C14 139°	0.252
5	C1-N2-C3-C4 90°; N2-C1-C13-C14 102°	0.255

C(=N/[C@H]1CCC[C@@H]2CCSC[C@H]21)/c1cccnc1

conformer	shape	energy above the lowest (eV)
1	C1-N2-C3-C4 110°; N2-C1-C13-C14 -47°; N2 on C3 axial; C8 on C7 equatorial; C11 on C12 equatorial; C6 on C7 equatorial; C3 on C12 equatorial	0.000
2	C1-N2-C3-C4 104°; N2-C1-C13-C14 60°; N2 on C3 axial; C8 on C7 equatorial; C11 on C12 equatorial; C6 on C7 equatorial; C3 on C12 equatorial	0.039
3	C1-N2-C3-C4 102°; N2-C1-C13-C14 -111°; N2 on C3 axial; C8 on C7 equatorial; C11 on C12 equatorial; C6 on C7 equatorial; C3 on C12 equatorial	0.039
4	C1-N2-C3-C4 113°; N2-C1-C13-C14 134°	0.241

C(=N/[C@H]1CCC[C@H]2COCC[C@@H]21)/c1cncc2ncccc12

conformer	shape	energy above the lowest (eV)
1	C1-N2-C3-C4 118°; N2-C1-C13-C14 -61°; N2 on C3 equatorial; C8 on C7 equatorial; C11 on C12 equatorial; C6 on C7 equatorial; C3 on C12 equatorial	0.000
2	C1-N2-C3-C4 103°; N2-C1-C13-C14 -88°; N2 on C3 equatorial; C8 on C7 equatorial; C11 on C12 equatorial; C6 on C7 equatorial; C3 on C12 equatorial	0.002
3	C1-N2-C3-C4 -88°; N2-C1-C13-C14 72°; N2 on C3 equatorial; C8 on C7 equatorial; C11 on C12 equatorial; C6 on C7 equatorial; C3 on C12 equatorial	0.226
4	C1-N2-C3-C4 -61°; N2-C1-C13-C14 -85°; N2 on C3 equatorial; C8 on C7 equatorial; C11 on C12 equatorial; C6 on C7 equatorial; C3 on C12 equatorial	0.238
5	C1-N2-C3-C4 -50°; N2-C1-C13-C14 -80°; N2 on C3 equatorial; C8 on C7 equatorial; C11 on C12 equatorial; C6 on C7 equatorial; C3 on C12 equatorial	0.238